# Geometry (calculated, gas phase, Å, at the energy minimum)

## COC(=O)Cn1cnc([C@H](O[C@H]2CCS[C@@H]2C#N)C(C)C)n1, C14H20N4O3S

42
C14H20N4O3S
H 0.70 3.91 -1.00
H 1.04 2.48 2.50
H 2.50 -1.82 1.17
C -0.94 -1.44 -0.78
H -3.04 -3.89 0.26
N -3.51 0.83 -1.24
C -2.76 0.22 -0.60
C 3.87 -0.88 -0.19
C 0.38 3.72 0.01
H 1.46 -0.87 -1.51
C 2.62 -1.72 0.09
O -1.78 3.04 0.76
H -3.65 3.29 -0.10
O 0.26 -1.83 -0.14
H -0.73 -0.88 -1.69
C -1.12 3.98 0.08
H 3.83 0.09 0.31
C 2.75 -3.10 -0.54
O -1.61 4.96 -0.39
N 0.88 1.41 -0.54
H -1.36 -3.71 0.82
C 1.38 -1.00 -0.42
H 1.88 -3.72 -0.32
H 0.86 4.44 0.67
H 2.85 -3.01 -1.62
C 1.06 1.89 1.60
H 4.76 -1.40 0.16
H 3.98 -0.71 -1.26
C -3.19 3.28 0.88
N 0.79 2.39 0.38
S -2.67 -1.75 1.28
C -1.76 -2.69 -1.04
C -1.81 -0.58 0.17
C -2.18 -3.22 0.32
N 1.33 0.60 1.52
H -3.58 2.46 1.47
H 3.64 -3.60 -0.16
H -1.17 -3.42 -1.59
H -3.36 4.23 1.38
C 1.21 0.35 0.19
H -1.19 0.09 0.77
H -2.63 -2.42 -1.64

Rotational constants (GHz): 0.332, 0.228, 0.153

## COC(=O)Cn1cnc([C@H](O[C@@H]2CCS[C@H]2C#N)C(C)C)n1, C14H20N4O3S

42
C14H20N4O3S
H 1.79 0.82 -2.56
H 1.33 1.46 2.15
C -1.99 1.71 2.84
S -1.54 3.41 3.32
C -0.29 -0.01 -0.19
C -0.39 -3.46 -0.13
H 0.43 -3.68 0.55
C -1.84 -1.42 -0.30
C 0.84 -5.65 -2.81
C 0.43 1.30 -0.21
C 0.28 2.00 -1.55
H 2.12 3.12 -1.42
C -0.69 0.93 2.80
C 1.06 3.31 -1.56
H 1.50 1.08 -0.03
C 1.06 3.12 4.10
H -0.04 -5.66 -3.45
H -2.69 1.32 3.58
C -0.03 -3.90 -1.54
H 0.72 3.98 -0.78
H -1.26 -4.03 0.20
C 0.31 1.86 2.12
O 0.49 -5.13 -1.51
N -1.64 -0.12 -0.36
C 0.74 1.09 -2.69
H 0.56 4.00 2.27
H -0.33 0.72 3.81
H -2.47 1.73 1.86
C 0.23 3.18 2.90
N 1.73 3.04 5.04
H 0.63 1.60 -3.64
N -0.68 -2.06 -0.08
H 0.94 3.81 -2.52
O -0.21 -3.24 -2.52
O -0.05 2.18 0.79
H -2.78 -1.93 -0.41
H 1.61 -5.03 -3.26
N 0.33 -1.16 -0.02
H 0.16 0.16 -2.73
H -0.80 -0.01 2.27
H 1.20 -6.65 -2.63
H -0.79 2.21 -1.67

Rotational constants (GHz): 0.479, 0.125, 0.113

## COC(=O)Cn1cnc([C@H](O[C@@H]2CCS[C@@H]2C#N)C(C)C)n1, C14H20N4O3S

42
C14H20N4O3S
C 0.62 -1.34 -3.09
S 0.37 3.60 0.98
H 0.96 -0.20 3.96
H -2.17 2.43 -0.01
O -0.04 0.52 1.75
N -1.60 -1.86 -0.32
H 0.24 -2.05 -3.82
H 1.89 1.66 -5.97
H -2.02 1.02 2.00
N 0.43 2.46 4.52
N -0.05 -1.54 -1.84
H 0.14 1.73 -5.61
C -0.71 2.74 2.18
H 1.58 -1.81 4.33
C 1.13 1.61 -5.20
H -1.61 3.34 2.34
N 0.48 -1.05 -0.70
C 0.74 -1.64 2.35
H 1.28 -3.70 2.73
H -1.92 -2.43 -2.36
H -0.18 3.03 -1.29
C -1.29 -2.00 -1.60
H -0.16 -1.52 4.31
C -1.32 1.75 0.07
H -0.45 -3.44 2.58
C -0.48 -1.26 0.19
H 0.56 -3.45 1.14
C -0.35 -0.86 1.63
H 1.30 2.38 -4.45
C -0.05 2.45 -0.37
O -0.41 0.84 -3.20
C -1.11 1.41 1.54
H 0.76 1.74 -0.50
H -1.32 -1.07 2.10
O 1.27 0.31 -4.60
H -1.53 0.88 -0.55
C 0.42 0.07 -3.61
C -0.06 2.57 3.48
C 0.79 -1.26 3.82
H 1.69 -1.53 -2.95
C 0.52 -3.14 2.18
H 1.69 -1.37 1.87

Rotational constants (GHz): 0.350, 0.197, 0.141

## CCc1cccc(/C=C/P(C)C)c1, C12H17P

30
C12H17P
H 1.43 -1.13 1.34
H 1.65 4.79 -2.68
C -1.28 -1.48 0.87
C 1.54 -0.37 0.58
C 2.78 0.21 0.37
C 0.44 0.01 -0.20
C -2.67 -3.89 0.96
H -1.91 -4.16 1.70
C 0.63 0.98 -1.18
C 1.53 4.01 -1.93
H 3.92 1.63 -0.77
C -0.90 -0.57 -0.03
H -0.56 -1.88 1.58
C 1.87 1.58 -1.40
C -3.30 -1.85 2.74
H -1.65 -0.20 -0.73
C 2.02 2.66 -2.44
H -3.59 -4.42 1.20
H -0.22 1.28 -1.79
H -2.33 -4.22 -0.02
H 1.46 2.38 -3.33
H -3.38 -0.79 2.96
C 2.95 1.18 -0.61
H 3.07 2.74 -2.74
P -2.99 -2.08 0.94
H -2.50 -2.27 3.35
H 2.09 4.31 -1.04
H 0.48 3.96 -1.66
H -4.24 -2.33 3.01
H 3.63 -0.09 0.97

Rotational constants (GHz): 1.656, 0.253, 0.236

## C1C[C@H]2CCSCN[C@@H]2CCO1, C9H17NOS

29
C9H17NOS
C -0.50 -1.70 0.80
C -0.40 0.69 -0.23
H -0.56 -1.80 -1.81
H 1.23 -0.56 0.29
C 0.97 -0.55 -2.61
C 0.41 -1.41 -1.48
C -0.32 -1.46 2.29
H 0.74 -1.26 2.50
H -0.09 -2.70 0.60
H 0.26 1.03 2.34
H 1.06 -2.27 -1.33
C 1.31 1.92 -1.53
H 1.99 2.76 -1.42
N 0.66 1.70 -0.25
H 0.26 2.59 0.04
H -2.28 0.45 0.82
H -0.61 -2.36 2.84
C -0.82 0.85 2.31
H -1.30 1.55 2.99
H 0.20 0.07 -3.07
H 0.60 2.15 -2.33
C -1.36 1.04 0.90
H -1.66 2.09 0.77
H -1.56 -1.76 0.56
H 1.37 -1.19 -3.40
O -1.12 -0.43 2.84
S 2.32 0.55 -2.12
H -0.99 0.73 -1.17
C 0.23 -0.72 -0.12

Rotational constants (GHz): 1.537, 0.555, 0.462

## C=Cc1ccc2c(C(=O)O)c[nH]c2c1, C11H9NO2

23
C11H9NO2
H -1.77 2.81 4.16
C -0.22 1.33 1.86
H -2.34 -0.07 0.36
C 1.04 0.33 0.24
O -0.96 2.57 3.70
H 2.38 -0.55 -1.21
C -1.01 -0.94 -1.08
C 0.66 -1.91 -2.71
C -1.32 -0.17 0.02
C 1.10 1.66 2.05
H 0.17 -3.17 -4.32
H 1.71 -1.94 -2.96
N 1.86 1.06 1.08
C -1.34 1.78 2.67
C 1.36 -0.44 -0.87
C 0.32 -1.09 -1.54
C -0.28 0.48 0.70
H 2.85 1.14 0.99
H 1.55 2.27 2.81
H -1.26 -2.60 -3.31
C -0.19 -2.59 -3.48
O -2.50 1.49 2.48
H -1.80 -1.44 -1.61

Rotational constants (GHz): 1.822, 0.393, 0.323